Electron affinities of radicals (computed, gas phase, 298.15 K, machine-learned potential, ±0.02 eV)

radical	anion	electron affinity (eV)
C=Cc1nccc(C[O])n1	C=Cc1nccc(C[O-])n1	2.463
[NH]CC1CCCCNC1	[NH-]CC1CCCCNC1	0.862
NCC1CCCC[N]C1	NCC1CCCC[N-]C1	0.873
CN(C)[CH]C(=O)NCN	CN(C)[CH-]C(=O)NCN	1.336
CN(C)CC(=O)[N]CN	CN(C)CC(=O)[N-]CN	2.930
CN(C)CC(=O)NC[NH]	CN(C)CC(=O)NC[NH-]	1.346
CC[N]CC=O	CC[N-]CC=O	1.346
CCN[CH]C=O	CCN[CH-]C=O	1.114
[CH2]C(=O)OC1OC1S(C)=O	[CH2-]C(=O)OC1OC1S(C)=O	2.510
CC(=O)OC1O[C]1S(C)=O	CC(=O)OC1O[C-]1S(C)=O	2.255
[CH2]S(=O)C1OC1OC(C)=O	[CH2-]S(=O)C1OC1OC(C)=O	2.228